Reaction energies (computed, isolated molecules, 298.15 K, ±3 kJ/mol)

reaction: type, heat of reaction (kJ/mol), Gibbs energy of reaction (kJ/mol)
- ClC1CCCC2OCC12 + Cl = C1CCC2OCC2C1 + ClCl: reverse of the chlorination of a saturated carbon, 133.5, 131.4
- ClC12CCCCC1OC2 + Cl = C1CCC2OCC2C1 + ClCl: reverse of the chlorination of a saturated carbon, 139.5, 136.6